Geometry, computed (isolated molecules, Å, at the energy minimum):

11
C2H5BO2S
H -1.036 -1.130 0.770
H -0.606 -1.623 -1.957
C -0.046 0.719 0.785
B -0.003 -1.059 -1.102
C -0.804 -0.336 0.054
S 1.755 -1.173 -1.225
H 0.033 2.561 1.056
H 2.067 -0.500 -0.105
O -0.539 1.954 0.568
H -1.747 0.056 -0.320
O 0.926 0.531 1.476

Structure: O=C(O)CBS